## Calculated enthalpies of isomers of C14H19P (gas phase, 298.15 K, from a machine-learned potential, ±0.2 kcal/mol)

isomer: ΔH relative to the lowest isomer listed (kcal/mol)
- CP(C)c1cccc(/C=C/C2CCC2)c1: 0.0
- CP(C)c1cccc(/C=C\C2CCC2)c1: 0.9